# Bond lengths and angles, computed (gas phase, atoms numbered as in the SMILES, hydrogens last)

## OCC(CO)C1CCC1

bond: length (Å)
O1-C2: 1.416
C2-C3: 1.526
C3-C4: 1.524
C4-O5: 1.431
C3-C6: 1.516
C6-C7: 1.548
C7-C8: 1.544
C8-C9: 1.544
C9-C6: 1.545

angle: value (degrees)
O1-C2-C3: 113.4
C2-C3-C4: 111.8
C2-C3-C6: 111.8
C4-C3-C6: 112.0
C3-C4-O5: 113.2
C3-C6-C7: 118.9
C3-C6-C9: 118.5
C7-C6-C9: 88.2
C6-C7-C8: 88.2
C7-C8-C9: 88.3
C8-C9-C6: 88.3

## CCc1c(NN)ccc2ncn([C@H](CC)Oc3ccoc3)c12

bond: length (Å)
C1-C2: 1.530
C2-C3: 1.506
C3:C4: 1.407
C4-N5: 1.407
N5-N6: 1.413
C4:C7: 1.408
C7:C8: 1.380
C8:C9: 1.389
C9:N10: 1.387
N10:C11: 1.296
C11:N12: 1.380
N12-C13: 1.449
C13-C14: 1.518
C14-C15: 1.521
C13-O16: 1.409
O16-C17: 1.360
C17:C18: 1.429
C18:C19: 1.353
C19:O20: 1.353
O20:C21: 1.367
N12:C22: 1.401
C22:C3: 1.405
C22:C9: 1.411
C21:C17: 1.361

angle: value (degrees)
C1-C2-C3: 111.9
C2-C3-C4: 119.5
C2-C3-C22: 124.9
C4-C3-C22: 115.4
C3-C4-N5: 118.8
C3-C4-C7: 122.0
N5-C4-C7: 119.0
C4-N5-N6: 119.3
C4-C7-C8: 121.4
C7-C8-C9: 118.0
C8-C9-N10: 127.8
C8-C9-C22: 120.7
N10-C9-C22: 111.5
C9-N10-C11: 104.0

## CN(C)CC(=O)/C=C\CC(N)=O

bond: length (Å)
C1-N2: 1.454
N2-C3: 1.452
N2-C4: 1.448
C4-C5: 1.517
C5=O6: 1.222
C5-C7: 1.475
C7=C8: 1.342
C8-C9: 1.497
C9-C10: 1.527
C10-N11: 1.353
C10=O12: 1.216

angle: value (degrees)
C1-N2-C3: 110.4
C1-N2-C4: 110.4
C3-N2-C4: 110.6
N2-C4-C5: 112.9
C4-C5-O6: 119.7
C4-C5-C7: 116.5
O6-C5-C7: 123.7
C5-C7-C8: 125.1
C7-C8-C9: 127.2
C8-C9-C10: 109.6
C9-C10-N11: 113.9
C9-C10-O12: 122.1
N11-C10-O12: 124.0

## CSc1ccc(Br)c(Cl)c1

bond: length (Å)
C1-S2: 1.795
S2-C3: 1.755
C3:C4: 1.400
C4:C5: 1.382
C5:C6: 1.394
C6-Br7: 1.878
C6:C8: 1.389
C8-Cl9: 1.723
C8:C10: 1.395
C10:C3: 1.390

angle: value (degrees)
C1-S2-C3: 102.6
S2-C3-C4: 116.7
S2-C3-C10: 124.1
C4-C3-C10: 119.2
C3-C4-C5: 120.4
C4-C5-C6: 120.5
C5-C6-Br7: 119.0
C5-C6-C8: 119.2
Br7-C6-C8: 121.8
C6-C8-Cl9: 121.5
C6-C8-C10: 120.5
Cl9-C8-C10: 118.0
C8-C10-C3: 120.2